Distorted molecules, calculated positions (Å) and forces (eV/Å, ±0.009). Atoms in the order of the SMILES, hydrogens last

C[S@](=O)Cc1cccc(O)c1:

Energy above the relaxed shape: 4.512 eV

Positions:
C1 2.232 -1.049 0.790
S2 2.612 -0.084 -0.808
O3 2.595 1.137 -0.269
C4 0.984 -0.524 -1.578
C5 -0.256 -0.115 -0.781
C6 -1.030 -1.060 -0.247
C7 -2.179 -0.975 0.530
C8 -2.579 0.395 0.995
C9 -1.456 1.467 0.545
O10 -1.746 2.636 0.900
C11 -0.384 1.195 -0.333
H12 2.097 -2.037 0.542
H13 3.175 -1.148 1.398
H14 1.446 -0.640 1.378
H15 1.127 0.160 -2.418
H16 0.974 -1.541 -1.857
H17 -0.759 -2.272 -0.673
H18 -2.803 -1.765 0.964
H19 -3.259 0.765 1.528
H20 -1.024 3.372 0.638
H21 0.236 1.987 -0.667

Forces:
C1 3.171 0.228 -0.490
S2 -0.891 -11.917 -0.832
O3 0.069 11.831 3.241
C4 -0.502 2.641 0.393
C5 2.999 1.035 -0.305
C6 -1.076 -7.289 -1.221
C7 -1.837 4.453 2.402
C8 11.426 -3.013 -7.337
C9 -1.822 -6.150 -1.344
O10 1.149 7.391 1.151
C11 -2.149 -0.514 1.050
H12 -1.041 -2.409 -0.642
H13 -0.728 0.861 -0.564
H14 -0.679 0.630 0.002
H15 -0.560 -0.345 -0.577
H16 0.164 -1.027 -0.426
H17 -0.828 3.604 1.437
H18 0.643 -0.147 -0.808
H19 -5.692 2.296 4.300
H20 -2.333 -2.739 0.746
H21 0.515 0.581 -0.176

CP(C)CN=C=O:

Energy above the relaxed shape: 0.799 eV

Positions:
C1 0.818 1.433 0.962
P2 1.026 -0.374 0.774
C3 -0.532 -0.922 1.496
C4 0.666 -0.593 -0.979
N5 -0.596 -0.071 -1.346
C6 -1.227 0.001 -2.475
O7 -1.905 0.146 -3.404
H8 -0.193 1.735 0.495
H9 1.602 1.943 0.312
H10 0.808 1.758 1.894
H11 -0.537 -0.648 2.565
H12 -0.607 -2.018 1.441
H13 -1.397 -0.536 1.088
H14 0.712 -1.653 -1.139
H15 1.527 -0.156 -1.509

Forces:
C1 -0.983 -0.282 -6.317
P2 0.676 0.183 1.088
C3 1.076 -1.438 1.732
C4 1.066 0.043 -0.299
N5 -3.954 1.027 -5.184
C6 3.368 -0.505 4.983
O7 -0.329 0.075 -0.216
H8 1.378 -0.425 0.618
H9 -0.829 -0.496 1.100
H10 0.379 1.324 4.231
H11 0.135 -0.206 -0.334
H12 0.118 0.265 0.093
H13 -1.690 1.058 -1.164
H14 0.009 -0.652 -0.210
H15 -0.419 0.028 -0.124